Computed conformers (gas phase, atoms numbered as in the SMILES, hydrogens last, ±0.1 kcal/mol)

**O=CC#CCCO**

{"conformer": "1", "shape": "C4-C5-C6-O7 61°; C5-C6-O7-H13 -64°", "energy_above_the_lowest_kcal_per_mol": 0.00}
{"conformer": "2", "shape": "C4-C5-C6-O7 180°; C5-C6-O7-H13 180°", "energy_above_the_lowest_kcal_per_mol": 0.95}
{"conformer": "3", "shape": "C4-C5-C6-O7 67°; C5-C6-O7-H13 -172°", "energy_above_the_lowest_kcal_per_mol": 1.82}

**C=CC/C(N)=N/O**

{"conformer": "1", "shape": "C1-C2-C3-C4 115°; C2-C3-C4-N5 -60°; C3-C4-N5-H13 166°; C4-N6-O7-H15 178°", "energy_above_the_lowest_kcal_per_mol": 0.00}
{"conformer": "2", "shape": "C1-C2-C3-C4 -121°; C2-C3-C4-N5 49°; C3-C4-N5-H13 15°; C4-N6-O7-H15 -180°", "energy_above_the_lowest_kcal_per_mol": 0.72}
{"conformer": "3", "shape": "C1-C2-C3-C4 -15°; C2-C3-C4-N5 -69°; C3-C4-N5-H13 29°; C4-N6-O7-H15 178°", "energy_above_the_lowest_kcal_per_mol": 0.98}
{"conformer": "4", "shape": "C1-C2-C3-C4 -7°; C2-C3-C4-N5 -65°; C3-C4-N5-H13 -165°; C4-N6-O7-H15 -178°", "energy_above_the_lowest_kcal_per_mol": 1.66}
{"conformer": "5", "shape": "C1-C2-C3-C4 -123°; C2-C3-C4-N5 -64°; C3-C4-N5-H13 -168°; C4-N6-O7-H15 -179°", "energy_above_the_lowest_kcal_per_mol": 1.93}

**C=CC/C(N)=N\O**

{"conformer": "1", "shape": "C1-C2-C3-C4 113°; C2-C3-C4-N5 -57°; C3-C4-N5-H13 40°; C4-N6-O7-H15 179°", "energy_above_the_lowest_kcal_per_mol": 0.00}
{"conformer": "2", "shape": "C1-C2-C3-C4 117°; C2-C3-C4-N5 -86°; C3-C4-N5-H13 39°; C4-N6-O7-H15 177°", "energy_above_the_lowest_kcal_per_mol": 0.15}
{"conformer": "3", "shape": "C1-C2-C3-C4 114°; C2-C3-C4-N5 -3°; C3-C4-N5-H13 -169°; C4-N6-O7-H15 -179°", "energy_above_the_lowest_kcal_per_mol": 0.31}
{"conformer": "4", "shape": "C1-C2-C3-C4 -12°; C2-C3-C4-N5 -83°; C3-C4-N5-H13 168°; C4-N6-O7-H15 178°", "energy_above_the_lowest_kcal_per_mol": 0.54}

**C=CCC(C#N)(OC)OC**

{"conformer": "1", "shape": "C1-C2-C3-C4 128°; C2-C3-C4-C5 65°; C3-C4-O7-C8 -57°; C3-C4-O9-C10 -176°", "energy_above_the_lowest_kcal_per_mol": 0.00}
{"conformer": "2", "shape": "C1-C2-C3-C4 -116°; C2-C3-C4-C5 57°; C3-C4-O7-C8 59°; C3-C4-O9-C10 176°", "energy_above_the_lowest_kcal_per_mol": 0.56}
{"conformer": "3", "shape": "C1-C2-C3-C4 -128°; C2-C3-C4-C5 174°; C3-C4-O7-C8 179°; C3-C4-O9-C10 61°", "energy_above_the_lowest_kcal_per_mol": 0.58}
{"conformer": "4", "shape": "C1-C2-C3-C4 -114°; C2-C3-C4-C5 61°; C3-C4-O7-C8 -66°; C3-C4-O9-C10 179°", "energy_above_the_lowest_kcal_per_mol": 0.82}
{"conformer": "5", "shape": "C1-C2-C3-C4 -119°; C2-C3-C4-C5 -53°; C3-C4-O7-C8 -176°; C3-C4-O9-C10 -58°", "energy_above_the_lowest_kcal_per_mol": 0.91}

**CC(=O)NC[C@H](C)[C@@H](O)[P@@](CN)c1sncc1Cl**

{"conformer": "1", "shape": "C1-C2-N4-C5 177°; C2-N4-C5-C6 52°; N4-C5-C6-C7 171°; C5-C6-C8-O9 -73°; C6-C8-O9-H30 -11°; hydrogen bond O9-H···O3 1.90 Å; hydrogen bond N12-H···O9 2.09 Å", "energy_above_the_lowest_kcal_per_mol": 0.00}
{"conformer": "2", "shape": "C1-C2-N4-C5 -8°; C2-N4-C5-C6 -86°; N4-C5-C6-C7 -61°; C5-C6-C8-O9 59°; C6-C8-O9-H30 -177°; hydrogen bond O9-H···N12 1.94 Å", "energy_above_the_lowest_kcal_per_mol": 2.25}
{"conformer": "3", "shape": "C1-C2-N4-C5 176°; C2-N4-C5-C6 -109°; N4-C5-C6-C7 55°; C5-C6-C8-O9 63°; C6-C8-O9-H30 84°; hydrogen bond N4-H···O9 2.26 Å", "energy_above_the_lowest_kcal_per_mol": 4.06}
{"conformer": "4", "shape": "C1-C2-N4-C5 180°; C2-N4-C5-C6 -78°; N4-C5-C6-C7 -66°; C5-C6-C8-O9 62°; C6-C8-O9-H30 -155°", "energy_above_the_lowest_kcal_per_mol": 4.13}
{"conformer": "5", "shape": "C1-C2-N4-C5 178°; C2-N4-C5-C6 -106°; N4-C5-C6-C7 65°; C5-C6-C8-O9 -176°; C6-C8-O9-H30 52°; hydrogen bond N4-H···N12 2.04 Å", "energy_above_the_lowest_kcal_per_mol": 4.21}

**Fc1ccc(NC(=S)Nc2ccncc2)cc1**

{"conformer": "1", "shape": "C4-C5-N6-C7 59°; C5-N6-C7-S8 -179°; N6-C7-N9-C10 -177°; C7-N9-C10-C11 23°", "energy_above_the_lowest_kcal_per_mol": 0.00}
{"conformer": "2", "shape": "C4-C5-N6-C7 -28°; C5-N6-C7-S8 150°; N6-C7-N9-C10 -31°; C7-N9-C10-C11 164°", "energy_above_the_lowest_kcal_per_mol": 0.26}
{"conformer": "3", "shape": "C4-C5-N6-C7 -48°; C5-N6-C7-S8 -2°; N6-C7-N9-C10 -8°; C7-N9-C10-C11 -36°", "energy_above_the_lowest_kcal_per_mol": 0.53}